# Bonds broken and formed, computed (gas phase, 298.15 K, bond dissociation enthalpies in kcal/mol, machine-learned potential, ±0.6 kcal/mol)

CC(=O)ON=COC(F)(F)F + methane, C -> CCC(=O)ON=COC(F)(F)F + hydrogen, [H][H]: ΔH 14.0 kcal/mol
  broken: C-H in CC(=O)ON=COC(F)(F)F 98.6, C-H in methane, C 104.7
  formed: C-C in CCC(=O)ON=COC(F)(F)F 85.2, H-H in hydrogen, [H][H] 104.1

CC(=O)c1cccc(OCC(N)=O)c1 + water, O -> NC(=O)O + COc1cccc(C(C)=O)c1: ΔH -3.4 kcal/mol
  broken: C-C in CC(=O)c1cccc(OCC(N)=O)c1 85.4, O-H in water, O 118.6
  formed: C-O in NC(=O)O 109.2, C-H in COc1cccc(C(C)=O)c1 98.2